Conformers (calculated, isolated molecules, atoms numbered as in the SMILES, hydrogens last, ±0.4 kJ/mol)

C[C@H](CS)C(N)=O

conformer: shape, energy above the lowest (kJ/mol)
1: C1-C2-C3-S4 178°; C2-C3-S4-H14 73°; C1-C2-C5-N6 -100°; C2-C5-N6-H15 -176°, 0.0
2: C1-C2-C3-S4 -66°; C2-C3-S4-H14 -75°; C1-C2-C5-N6 -13°; C2-C5-N6-H15 175°, 4.4
3: C1-C2-C3-S4 65°; C2-C3-S4-H14 -75°; C1-C2-C5-N6 -114°; C2-C5-N6-H15 177°, 7.0

Fc1ccc([SiH2]CCc2ccccc2)cc1

1: C4-C5-Si6-C7 -65°; C5-Si6-C7-C8 -82°; Si6-C7-C8-C9 54°; C7-C8-C9-C10 -116°, 0.0
2: C4-C5-Si6-C7 131°; C5-Si6-C7-C8 -63°; Si6-C7-C8-C9 71°; C7-C8-C9-C10 -106°, 0.6
3: C4-C5-Si6-C7 110°; C5-Si6-C7-C8 100°; Si6-C7-C8-C9 -61°; C7-C8-C9-C10 107°, 1.4
4: C4-C5-Si6-C7 -115°; C5-Si6-C7-C8 52°; Si6-C7-C8-C9 58°; C7-C8-C9-C10 -113°, 2.0
5: C4-C5-Si6-C7 -101°; C5-Si6-C7-C8 60°; Si6-C7-C8-C9 -180°; C7-C8-C9-C10 -87°, 4.4

CC(=O)CC(C)(C)[N+](=O)[O-]

1: C1-C2-C4-C5 -167°; C2-C4-C5-C6 -68°; C4-C5-N8-O9 32°, 0.0
2: C1-C2-C4-C5 -173°; C2-C4-C5-C6 62°; C4-C5-N8-O9 -176°, 2.4
3: C1-C2-C4-C5 -180°; C2-C4-C5-C6 -64°; C4-C5-N8-O9 89°, 3.5
4: C1-C2-C4-C5 -112°; C2-C4-C5-C6 -71°; C4-C5-N8-O9 -171°, 7.4

CC(=S)OCc1ccc(C#N)cc1

1: C1-C2-O4-C5 177°; C2-O4-C5-C6 -81°; O4-C5-C6-C7 -56°, 0.0
2: C1-C2-O4-C5 -180°; C2-O4-C5-C6 178°; O4-C5-C6-C7 -90°, 0.8
3: C1-C2-O4-C5 -179°; C2-O4-C5-C6 -179°; O4-C5-C6-C7 -106°, 0.8
4: C1-C2-O4-C5 -15°; C2-O4-C5-C6 -75°; O4-C5-C6-C7 157°, 29.8

NCC(=O)C=O

1: H7-N1-C2-C3 -57°; N1-C2-C3-O4 0°; C2-C3-C5-O6 -1°, 0.0
2: H7-N1-C2-C3 -35°; N1-C2-C3-O4 14°; C2-C3-C5-O6 1°, 2.4
3: H7-N1-C2-C3 160°; N1-C2-C3-O4 -130°; C2-C3-C5-O6 15°, 6.9

CC(C)[C@H]1CCN(C(C)(C)C)C(=O)C1

1: C1-C2-C4-C5 63°; C6-N7-C8-C9 -98°, 0.0
2: C1-C2-C4-C5 -52°; C6-N7-C8-C9 -98°, 1.5
3: C1-C2-C4-C5 59°; C6-N7-C8-C9 3°, 5.6
4: C1-C2-C4-C5 170°; C6-N7-C8-C9 113°, 8.5